**Tautomers, computed (isolated molecules, 298.15 K, machine-learned potential, ±0.5 kcal/mol)**

tautomer A	tautomer B	ΔH (A to B) (kcal/mol)	ΔG (A to B) (kcal/mol)
C#CC=CC=C(O)CC=C	C#CCC=CC(=O)CC=C	-2.5	-3.2
C#CC=CCC(=O)CC=C	C#CCC=CC(=O)CC=C	1.2	1.1
C#CC=CCC(O)=CC=C	C#CCC=CC(=O)CC=C	-4.8	-5.8
C#CCC=CC(=O)C=CC	C#CCC=CC(=O)CC=C	2.9	3.1